Calculated conformers of C/C=C/C(=O)CC(N)=O (gas phase, atoms numbered as in the SMILES, hydrogens last, machine-learned potential, ±0.004 eV)

conformer  shape                                                                                                     energy above the lowest (eV)
1          C2-C3-C4-O5 167°; C3-C4-C6-C7 88°; C4-C6-C7-N8 63°; C6-C7-N8-H17 -12°                                     0.000
2          C2-C3-C4-O5 177°; C3-C4-C6-C7 -166°; C4-C6-C7-N8 -24°; C6-C7-N8-H17 177°; hydrogen bond N8-H···O5 1.93 Å  0.019
3          C2-C3-C4-O5 0°; C3-C4-C6-C7 -161°; C4-C6-C7-N8 -30°; C6-C7-N8-H17 176°; hydrogen bond N8-H···O5 1.95 Å    0.020